## Bond lengths and angles of CS(=O)(=O)C#COC(=O)[C@@]1(C#C/C=N\O)C[C@@H](CCO)C1, computed (gas phase, atoms numbered as in the SMILES, hydrogens last)

bond: length (Å)
- C1-S2: 1.758
- S2=O3: 1.425
- S2=O4: 1.437
- S2-C5: 1.703
- C5#C6: 1.209
- C6-O7: 1.292
- O7-C8: 1.426
- C8=O9: 1.182
- C8-C10: 1.503
- C10-C11: 1.457
- C11#C12: 1.209
- C12-C13: 1.424
- C13=N14: 1.288
- N14-O15: 1.377
- C10-C16: 1.561
- C16-C17: 1.546
- C17-C18: 1.512
- C18-C19: 1.513
- C19-O20: 1.422
- C17-C21: 1.544
- C21-C10: 1.547
- C1-H22: 1.086
- C1-H23: 1.086
- C1-H24: 1.088
- C13-H25: 1.079
- O15-H26: 0.967
- C16-H27: 1.086
- C16-H28: 1.091
- C17-H29: 1.089
- C18-H30: 1.092
- C18-H31: 1.094
- C19-H32: 1.095
- C19-H33: 1.093
- O20-H34: 0.958
- C21-H35: 1.086
- C21-H36: 1.090

angle: value (degrees)
- C1-S2-O3: 109.0
- C1-S2-O4: 107.7
- C1-S2-C5: 102.7
- O3-S2-O4: 119.6
- O3-S2-C5: 109.0
- O4-S2-C5: 107.6
- S2-C5-C6: 158.2
- C5-C6-O7: 176.8
- C6-O7-C8: 116.6
- O7-C8-O9: 122.1
- O7-C8-C10: 108.2
- O9-C8-C10: 129.8
- C8-C10-C11: 105.5
- C8-C10-C16: 116.5